## Geometry (computed, gas phase, Å, at the energy minimum)

30
C13H10F2N4O
H 0.601 1.267 -1.749
H 2.986 -1.345 -1.703
H -0.318 3.141 0.009
N 1.087 -0.558 -1.670
H -1.813 -2.254 -1.717
C -0.789 -0.682 1.767
N 0.045 2.805 0.885
C 0.949 3.414 1.717
H 1.344 0.164 4.100
H -1.878 0.398 -2.337
O -0.319 1.588 -1.741
C -1.805 0.500 -0.223
F -2.523 1.661 -0.206
H 2.228 -3.713 -1.748
C -0.131 1.539 1.367
C 0.723 0.266 3.221
F -2.715 -0.513 -0.176
C -0.745 -2.098 -1.712
N 1.356 2.658 2.700
C -0.912 0.452 0.977
C 1.507 -2.910 -1.729
C -1.091 0.430 -1.580
H -0.229 -4.180 -1.767
C 0.687 1.460 2.501
N 0.000 -0.786 2.854
H 1.269 4.427 1.546
H -1.366 -1.562 1.521
C 0.140 -3.165 -1.740
C 1.933 -1.591 -1.702
C -0.221 -0.810 -1.667

Structure: O[C@@H](c1ccccn1)C(F)(F)c1cncc2nc[nH]c12

23
C10H9N3O
H 2.221 0.279 1.315
H 0.547 -4.527 -0.007
C -1.804 2.718 0.987
C -0.131 1.501 -0.147
N -1.989 2.168 -1.342
H -2.235 3.199 1.852
C 0.198 -1.382 -1.207
C 0.951 -0.754 -0.215
C -0.588 2.078 1.038
C 0.642 -3.455 -0.094
N 1.529 -1.415 0.784
C 1.186 0.752 -0.208
O 2.006 1.115 0.868
H -0.531 -3.279 -1.891
C -2.471 2.729 -0.238
H 1.663 1.024 -1.154
H 0.015 2.022 1.931
C 1.374 -2.743 0.840
H -0.251 -0.793 -1.992
H -3.432 3.210 -0.353
C 0.044 -2.757 -1.140
H 1.861 -3.244 1.666
N -0.805 1.557 -1.293

Structure: O[C@@H](c1ccccn1)c1cccnn1

43
C18H22N2O
H 0.766 -1.413 -3.144
C 0.210 -0.150 -1.426
C -1.771 3.310 4.569
H -2.633 -4.482 -2.370
H -0.836 0.080 -1.642
H -3.494 4.049 3.519
C 0.199 -1.317 -0.420
C -2.172 2.999 2.211
H 2.991 1.696 -1.471
C 0.777 1.475 0.553
H 1.105 0.651 1.190
H 0.662 1.935 -1.522
C 0.897 -3.542 -1.382
C 2.459 -0.256 -2.340
H 1.411 2.338 0.792
C -0.581 2.607 4.444
H -0.915 -0.154 0.706
H -0.692 -5.944 -2.870
H -2.078 3.701 5.528
C -1.414 -2.975 -1.429
H 0.700 0.315 -3.457
H -2.229 -2.312 -1.175
H -2.797 3.145 1.339
H 2.942 0.388 -0.310
H 2.876 -1.200 -1.988
H 1.921 -3.324 -1.097
C -1.637 -4.178 -2.081
C -2.564 3.503 3.441
C -0.972 2.291 2.084
H 0.753 1.555 3.142
H -1.062 2.263 0.080
C 2.456 0.787 -1.202
C -0.112 -2.634 -1.078
N 0.704 -4.704 -2.014
H 3.061 0.059 -3.190
N -0.627 1.748 0.833
C -0.175 2.101 3.213
H 0.046 2.447 5.310
H 1.195 -1.401 0.038
C -0.550 -5.001 -2.358
O -0.775 -1.108 0.589
C 0.975 1.088 -0.900
C 0.984 -0.436 -2.717

Structure: O[C@@H](c1cccnc1)[C@@H]1CCC[C@@H]1CNc1ccccc1